# Conformers (computed, gas phase, atoms numbered as in the SMILES, hydrogens last, from a machine-learned potential, ±0.4 kJ/mol)

## c1ccc(C[C@H]2C[C@H]2C2CCC2)cc1

{"conformer": "1", "shape": "C3-C4-C5-C6 -40°; C4-C5-C6-C7 -138°; C7-C8-C9-C10 168°", "relative_energy_kj_per_mol": 0.00}
{"conformer": "2", "shape": "C3-C4-C5-C6 126°; C4-C5-C6-C7 -146°; C7-C8-C9-C10 -86°", "relative_energy_kj_per_mol": 0.94}
{"conformer": "3", "shape": "C3-C4-C5-C6 -179°; C4-C5-C6-C7 -152°; C7-C8-C9-C10 -87°", "relative_energy_kj_per_mol": 1.03}
{"conformer": "4", "shape": "C3-C4-C5-C6 94°; C4-C5-C6-C7 88°; C7-C8-C9-C10 157°", "relative_energy_kj_per_mol": 2.73}

## c1ccc(C[C@H]2C[C@H]2[C@@H]2CO2)cc1

{"conformer": "1", "shape": "C3-C4-C5-C6 72°; C4-C5-C6-C7 -168°; C7-C8-C9-C10 -122°", "relative_energy_kj_per_mol": 0.00}
{"conformer": "2", "shape": "C3-C4-C5-C6 -90°; C4-C5-C6-C7 86°; C7-C8-C9-C10 -130°", "relative_energy_kj_per_mol": 2.69}
{"conformer": "3", "shape": "C3-C4-C5-C6 -70°; C4-C5-C6-C7 -155°; C7-C8-C9-C10 -2°", "relative_energy_kj_per_mol": 4.30}